Calculated tautomers (gas phase, 298.15 K, from a machine-learned potential, ±0.03 eV):

tautomer A: tautomer B; ΔH (A to B) (eV); ΔG (A to B) (eV); B at equilibrium (%)
COC(N)(OCC(F)(F)F)c1nn[nH]n1: COC(N)(OCC(F)(F)F)c1nnn[nH]1; -0.059; -0.073; 94
COC(NCN(CF)c1nnco1)c1nn[nH]c1SC: COC(NCN(CF)c1nnco1)c1[nH]nnc1SC; 0.016; 0.002; 48
COC(NCN(CF)c1nnco1)c1n[nH]nc1SC: COC(NCN(CF)c1nnco1)c1[nH]nnc1SC; 0.052; 0.051; 12
COC(O)C(C)=C1NC=NN1C(N)=O: COC(O)C(C)c1ncnn1C(N)=O; -1.224; -1.193; >99
COC(O)C(C)=C1NC=NN1C(=N)O: COC(O)C(C)c1ncnn1C(N)=O; -1.921; -1.913; >99
COC(O)C(C)c1ncnn1C(=N)O: COC(O)C(C)c1ncnn1C(N)=O; -0.786; -0.824; >99
COC(O)C(C)=C1N=CNN1C(N)=O: COC(O)C(C)c1ncnn1C(N)=O; -1.505; -1.510; >99